# Effects of one substituent, computed (gas phase, 298.15 K, machine-learned potential, ±0.5 kcal/mol)

## Bond dissociation enthalpy

substituent     molecule                 product                        bond dissociation enthalpy (kcal/mol)
ethyl           CCC(N)C(=O)NCCO          CCC(N)[C]=O + [NH]CCO          96.9
H               NCC(=O)NCCO              NC[C]=O + [NH]CCO              98.4
vinyl           C=CC(N)C(=O)NCCO         C=CC(N)[C]=O + [NH]CCO         98.7
methoxymethyl   COCC(N)C(=O)NCCO         COCC(N)[C]=O + [NH]CCO         98.8
fluoro          NC(F)C(=O)NCCO           NC(F)[C]=O + [NH]CCO           99.0
amino           NC(N)C(=O)NCCO           NC(N)[C]=O + [NH]CCO           99.0
isopropyl       CC(C)C(N)C(=O)NCCO       CC(C)C(N)[C]=O + [NH]CCO       99.1
ethynyl         C#CC(N)C(=O)NCCO         C#CC(N)[C]=O + [NH]CCO         99.2
isopropenyl     C=C(C)C(N)C(=O)NCCO      C=C(C)C(N)[C]=O + [NH]CCO      99.5
methoxy         COC(N)C(=O)NCCO          COC(N)[C]=O + [NH]CCO          99.7
dimethylamino   CN(C)C(N)C(=O)NCCO       CN(C)C(N)[C]=O + [NH]CCO       99.8
methylthio      CSC(N)C(=O)NCCO          CSC(N)[C]=O + [NH]CCO          99.9
bromo           NC(Br)C(=O)NCCO          NC(Br)[C]=O + [NH]CCO          100.3
chloro          NC(Cl)C(=O)NCCO          NC(Cl)[C]=O + [NH]CCO          100.3
cyano           N#CC(N)C(=O)NCCO         N#CC(N)[C]=O + [NH]CCO         100.3
acetoxy         CC(=O)OC(N)C(=O)NCCO     CC(=O)OC(N)[C]=O + [NH]CCO     101.4
acetamido       CC(=O)NC(N)C(=O)NCCO     CC(=O)NC(N)[C]=O + [NH]CCO     102.0
methylsulfonyl  CS(=O)(=O)C(N)C(=O)NCCO  CS(=O)(=O)C(N)[C]=O + [NH]CCO  103.4
carboxy         NC(C(=O)O)C(=O)NCCO      NC([C]=O)C(=O)O + [NH]CCO      103.8
carbamoyl       NC(=O)C(N)C(=O)NCCO      NC(=O)C(N)[C]=O + [NH]CCO      105.0

substituent                molecule                       product                                  bond dissociation enthalpy (kcal/mol)
tert-butyl                 CCC(Cl)C(C)(C)C                [CH2]CC(Cl)C(C)(C)C + [H]                101.7
trimethylsilyl             CCC(Cl)[Si](C)(C)C             [CH2]CC(Cl)[Si](C)(C)C + [H]             101.7
methoxymethyl              CCC(Cl)COC                     [CH2]CC(Cl)COC + [H]                     101.7
allyl                      C=CCC(Cl)CC                    [CH2]CC(Cl)CC=C + [H]                    101.8
2-furyl                    CCC(Cl)c1ccco1                 [CH2]CC(Cl)c1ccco1 + [H]                 101.8
vinyl                      C=CC(Cl)CC                     [CH2]CC(Cl)C=C + [H]                     101.8
dimethylphosphino          CCC(Cl)P(C)C                   [CH2]CC(Cl)P(C)C + [H]                   101.8
ethynyl                    C#CC(Cl)CC                     C#CC(Cl)C[CH2] + [H]                     101.8
methylthio                 CCC(Cl)SC                      [CH2]CC(Cl)SC + [H]                      101.8
4-pyridyl                  CCC(Cl)c1ccncc1                [CH2]CC(Cl)c1ccncc1 + [H]                101.8
isopropyl                  CCC(Cl)C(C)C                   [CH2]CC(Cl)C(C)C + [H]                   101.9
4-(trifluoromethyl)phenyl  CCC(Cl)c1ccc(C(F)(F)F)cc1      [CH2]CC(Cl)c1ccc(C(F)(F)F)cc1 + [H]      101.9
hydroxy                    CCC(O)Cl                       [CH2]CC(O)Cl + [H]                       101.9
4-nitrophenyl              CCC(Cl)c1ccc([N+](=O)[O-])cc1  [CH2]CC(Cl)c1ccc([N+](=O)[O-])cc1 + [H]  101.9
hydroxymethyl              CCC(Cl)CO                      [CH2]CC(Cl)CO + [H]                      101.9
mercapto                   CCC(S)Cl                       [CH2]CC(S)Cl + [H]                       101.9
bromo                      CCC(Cl)Br                      [CH2]CC(Cl)Br + [H]                      102.0
carboxymethyl              CCC(Cl)CC(=O)O                 [CH2]CC(Cl)CC(=O)O + [H]                 102.0
2-hydroxyethyl             CCC(Cl)CCO                     [CH2]CC(Cl)CCO + [H]                     102.3
acetamido                  CCC(Cl)NC(C)=O                 [CH2]CC(Cl)NC(C)=O + [H]                 102.3

## Deprotonation enthalpy

substituent                molecule                      product                          deprotonation enthalpy (kcal/mol)
carboxy                    O=C(O)CP(=O)(O)O              O=C(O)CP(=O)([O-])O              314.0
methylsulfonyl             CS(=O)(=O)CP(=O)(O)O          CS(=O)(=O)CP(=O)([O-])O          318.2
trifluoromethoxy           O=P(O)(O)COC(F)(F)F           O=P([O-])(O)COC(F)(F)F           319.4
4-cyanophenyl              N#Cc1ccc(CP(=O)(O)O)cc1       N#Cc1ccc(CP(=O)([O-])O)cc1       320.6
4-(trifluoromethyl)phenyl  O=P(O)(O)Cc1ccc(C(F)(F)F)cc1  O=P([O-])(O)Cc1ccc(C(F)(F)F)cc1  322.9
chloro                     O=P(O)(O)CCl                  O=P([O-])(O)CCl                  323.3
formyl                     O=CCP(=O)(O)O                 O=CCP(=O)([O-])O                 323.6
4-pyridyl                  O=P(O)(O)Cc1ccncc1            O=P([O-])(O)Cc1ccncc1            323.8
hydroxy                    O=P(O)(O)CO                   O=P([O-])(O)CO                   323.9
fluoro                     O=P(O)(O)CF                   O=P([O-])(O)CF                   324.4
chloromethyl               O=P(O)(O)CCCl                 O=P([O-])(O)CCCl                 324.4
2-thienyl                  O=P(O)(O)Cc1cccs1             O=P([O-])(O)Cc1cccs1             326.6
silyl                      O=P(O)(O)C[SiH3]              O=P([O-])(O)C[SiH3]              328.5
propynyl                   CC#CCP(=O)(O)O                CC#CCP(=O)([O-])O                329.0
4-methylphenyl             Cc1ccc(CP(=O)(O)O)cc1         Cc1ccc(CP(=O)([O-])O)cc1         329.1
amino                      NCP(=O)(O)O                   NCP(=O)([O-])O                   329.4
isopropenyl                C=C(C)CP(=O)(O)O              C=C(C)CP(=O)([O-])O              329.5
benzyl                     O=P(O)(O)CCc1ccccc1           O=P([O-])(O)CCc1ccccc1           331.1
methoxymethyl              COCCP(=O)(O)O                 COCCP(=O)([O-])O                 332.5
methyl                     CCP(=O)(O)O                   CCP(=O)([O-])O                   333.1